Computed electron affinities of radicals (isolated molecules, 298.15 K, ±0.5 kcal/mol)

radical          anion             electron affinity (kcal/mol)
[NH]CCOc1ccccc1  [NH-]CCOc1ccccc1  24.6